Enthalpies of isomers, calculated (isolated molecules, 298.15 K, from a machine-learned potential, ±1.2 kJ/mol):

C15H27FN2O5

isomer: ΔH relative to the lowest isomer listed (kJ/mol)
- CO[C@](NO)(C1CCC1)[C@@H](CO)[C@H]1CON(C(C)=O)C[C@@H](F)C1: 0
- CO[C@](NO)(C1CCC1)[C@H](CO)[C@@H]1CON(C(C)=O)C[C@H](F)C1: 0
- CO[C@](NO)(C1CCC1)[C@@H](CO)[C@H]1CON(C(C)=O)C[C@H](F)C1: 9
- CO[C@](NO)(C1CCC1)[C@H](CO)[C@H]1CON(C(C)=O)C[C@@H](F)C1: 12

C11H12O2S

- C=C(S)CO/C=C\Oc1ccccc1: 0
- C=C(S)CO/C=C/Oc1ccccc1: 2